Conformers (calculated, isolated molecules, atoms numbered as in the SMILES, hydrogens last, machine-learned potential, ±0.004 eV)

NC[C@]1(Cl)C[C@H]1/C(=N/O)SC(N)=O

conformer: shape | relative energy (eV)
1: H14-N1-C2-C3 -157°; N1-C2-C3-Cl4 -170°; C5-C6-C7-N8 -30°; C7-N8-O9-H21 -179°; C6-C7-S10-C11 -1° | 0.000
2: H14-N1-C2-C3 -61°; N1-C2-C3-Cl4 63°; C5-C6-C7-N8 -31°; C7-N8-O9-H21 180°; C6-C7-S10-C11 0° | 0.033
3: H14-N1-C2-C3 -176°; N1-C2-C3-Cl4 -62°; C5-C6-C7-N8 -20°; C7-N8-O9-H21 179°; C6-C7-S10-C11 24° | 0.078
4: H14-N1-C2-C3 -174°; N1-C2-C3-Cl4 65°; C5-C6-C7-N8 -32°; C7-N8-O9-H21 -179°; C6-C7-S10-C11 -2° | 0.125

NC[C@]1(Cl)C[C@H]1/C(=N\O)SC(N)=O

1: H14-N1-C2-C3 -92°; N1-C2-C3-Cl4 175°; C5-C6-C7-N8 157°; C7-N8-O9-H21 180°; C6-C7-S10-C11 -59° | 0.000
2: H14-N1-C2-C3 62°; N1-C2-C3-Cl4 -64°; C5-C6-C7-N8 -57°; C7-N8-O9-H21 -179°; C6-C7-S10-C11 41°; hydrogen bond N1-H···O13 2.27 Å | 0.001
3: H14-N1-C2-C3 -60°; N1-C2-C3-Cl4 -179°; C5-C6-C7-N8 157°; C7-N8-O9-H21 -180°; C6-C7-S10-C11 -59° | 0.006
4: H14-N1-C2-C3 56°; N1-C2-C3-Cl4 61°; C5-C6-C7-N8 -41°; C7-N8-O9-H21 -179°; C6-C7-S10-C11 68° | 0.044
5: H14-N1-C2-C3 -60°; N1-C2-C3-Cl4 62°; C5-C6-C7-N8 -51°; C7-N8-O9-H21 -179°; C6-C7-S10-C11 44° | 0.063